## Geometry, computed (gas phase, Å, at the energy minimum)

### CC/C(C)=C\Cl, C5H9Cl

15
CC/C(C)=C\Cl
C -0.872 0.972 -1.292
C -1.019 -0.101 -0.214
C 0.307 -0.463 0.388
C 0.796 0.390 1.521
C 1.069 -1.460 -0.059
Cl 0.618 -2.490 -1.376
H -0.260 0.601 -2.113
H -1.844 1.257 -1.691
H -0.396 1.868 -0.895
H -1.677 0.262 0.578
H -1.485 -0.986 -0.645
H 0.816 1.440 1.226
H 1.795 0.105 1.843
H 0.120 0.309 2.374
H 2.034 -1.705 0.357

Rotational constants (GHz): 3.828, 1.943, 1.405

### CC/C(C)=C/OC(C)=O, C7H12O2

21
CC/C(C)=C/OC(C)=O
C 0.745 2.411 -1.886
C 1.162 1.862 -0.523
C 0.705 0.449 -0.297
C 1.297 -0.623 -1.160
C -0.201 0.203 0.646
O -0.651 -1.091 0.866
C -1.590 -1.265 1.830
C -1.960 -2.712 1.933
O -2.045 -0.373 2.493
H -0.340 2.401 -1.986
H 1.163 1.819 -2.698
H 1.089 3.436 -2.012
H 0.765 2.503 0.265
H 2.252 1.898 -0.441
H 0.950 -1.610 -0.871
H 1.042 -0.463 -2.209
H 2.386 -0.600 -1.089
H -0.640 0.951 1.288
H -2.334 -3.063 0.974
H -2.717 -2.836 2.699
H -1.077 -3.298 2.179

Rotational constants (GHz): 3.731, 0.732, 0.646